# Computed acidities (gas phase, 298.15 K, ±2 kJ/mol)

## OCCc1ncsn1

ion formed,atom,deprotonation enthalpy (kJ/mol)
[O-]CCc1ncsn1,O,1560.2

## OCCc1nnn[nH]1

ion formed,atom,deprotonation enthalpy (kJ/mol)
OCCc1nnn[n-]1,N,1361.7

## OCCc1noc(O)n1

ion formed,atom,deprotonation enthalpy (kJ/mol)
[O-]c1nc(CCO)no1,O,1322.6
[O-]CCc1noc(O)n1,O,1549.1

## OCCc1nscc1F

ion formed,atom,deprotonation enthalpy (kJ/mol)
[O-]CCc1nscc1F,O,1554.5

## OCCc1onnc1F

ion formed,atom,deprotonation enthalpy (kJ/mol)
[O-]CCc1onnc1F,O,1510.8

## OCCn1cccn1

ion formed,atom,deprotonation enthalpy (kJ/mol)
[O-]CCn1cccn1,O,1530.0

## OCCn1ccnc1

ion formed,atom,deprotonation enthalpy (kJ/mol)
[O-]CCn1ccnc1,O,1515.8

## OCCn1ccnc1O

ion formed,atom,deprotonation enthalpy (kJ/mol)
[O-]c1nccn1CCO,O,1394.4